**Computed deprotonation enthalpies (gas phase, 298.15 K, machine-learned potential, ±1.9 kJ/mol)**

Oc1cccnc1-c1ccccc1:

{"ion_formed": "[O-]c1cccnc1-c1ccccc1", "atom": "O", "deprotonation_enthalpy_kj_per_mol": 1414.0}

Oc1cccnc1Br:

{"ion_formed": "[O-]c1cccnc1Br", "atom": "O", "deprotonation_enthalpy_kj_per_mol": 1413.1}

Oc1cccnc1Cl:

{"ion_formed": "[O-]c1cccnc1Cl", "atom": "O", "deprotonation_enthalpy_kj_per_mol": 1417.7}

Oc1ncccc1Cc1ccccc1:

{"ion_formed": "[O-]c1ncccc1Cc1ccccc1", "atom": "O", "deprotonation_enthalpy_kj_per_mol": 1435.1}

Oc1ncccc1S:

{"ion_formed": "Oc1ncccc1[S-]", "atom": "S", "deprotonation_enthalpy_kj_per_mol": 1369.6}
{"ion_formed": "[O-]c1ncccc1S", "atom": "O", "deprotonation_enthalpy_kj_per_mol": 1414.9}

Sc1ccccn1 (2-mercaptopyridine):

{"ion_formed": "[S-]c1ccccn1", "atom": "S", "deprotonation_enthalpy_kj_per_mol": 1423.2}

Sc1cccnc1 (3-mercaptopyridine):

{"ion_formed": "[S-]c1cccnc1", "atom": "S", "deprotonation_enthalpy_kj_per_mol": 1399.2}

Sc1cccnc1-c1ccccc1:

{"ion_formed": "[S-]c1cccnc1-c1ccccc1", "atom": "S", "deprotonation_enthalpy_kj_per_mol": 1392.5}